Computed electron affinities of radicals (isolated molecules, 298.15 K, ±0.4 kcal/mol)

| radical | anion | electron affinity (kcal/mol) |
| --- | --- | --- |
| C[N]C(N)=S | C[N-]C(N)=S | 64.1 |
| CNC([NH])=S | CNC([NH-])=S | 62.9 |
| C=NOC(=O)[CH][SiH3] | C=NOC(=O)[CH-][SiH3] | 58.2 |
| CON1CCN([O])CC1 | CON1CCN([O-])CC1 | 17.3 |
| CCC(N)[CH]C(=O)O | CCC(N)[CH-]C(=O)O | 44.3 |
| CCC(N)CC([O])=O | CCC(N)CC(=O)[O-] | 82.2 |